Bonds broken and formed, computed (isolated molecules, 298.15 K, bond dissociation enthalpies in kJ/mol, machine-learned potential, ±2 kJ/mol):

C[N+]([O-])=Cc1ccc(Cl)cc1 + ClCl → C[N+]([O-])=Cc1ccc(Cl)cc1Cl + Cl; broken C-H in C[N+]([O-])=Cc1ccc(Cl)cc1 472, Cl-Cl in ClCl 242; formed C-Cl in C[N+]([O-])=Cc1ccc(Cl)cc1Cl 401, H-Cl in Cl 431; ΔH 714 - 832 = -118 kJ/mol

O=C(CCl)Nc1cccc(C2CC2)c1 + C → CCl + CC(=O)Nc1cccc(C2CC2)c1; broken Cl-C in O=C(CCl)Nc1cccc(C2CC2)c1 335, C-H in C 438; formed Cl-C in CCl 350, C-H in CC(=O)Nc1cccc(C2CC2)c1 411; ΔH 773 - 761 = 12 kJ/mol

C=CNCC(=O)O + F → O=C(O)F + C=CNC; broken C-C in C=CNCC(=O)O 352, F-H in F 570; formed C-F in O=C(O)F 509, C-H in C=CNC 384; ΔH 922 - 893 = 29 kJ/mol

COC(N)CCN + C → CN + COCCCN; broken N-C in COC(N)CCN 367, C-H in C 438; formed N-C in CN 352, C-H in COCCCN 397; ΔH 805 - 749 = 56 kJ/mol